Heats of reaction (computed, gas phase, 298.15 K, ±0.6 kcal/mol)

| reaction | type | ΔH (kcal/mol) | ΔG (kcal/mol) | log10 K |
| --- | --- | --- | --- | --- |
| C=COC(C)C=CCl + CC#N ⇌ C=COC(C=CCl)CC#N + C | reverse of the exchange of groups with methane | 0.0 | 1.2 | -0.9 |
| C=COC(C=CCl)CC(N)=O ⇌ C=COC(C=CCl)CC#N + O | reverse of the addition of water to the C≡N bond | 17.2 | 6.3 | -4.6 |